Conformers, calculated (isolated molecules, atoms numbered as in the SMILES, hydrogens last, ±0.4 kJ/mol)

**Fc1cccc(CCCl)c1**

conformer	shape	ΔE (kJ/mol)
1	C5-C6-C7-C8 89°; C6-C7-C8-Cl9 -180°	0.00
2	C5-C6-C7-C8 97°; C6-C7-C8-Cl9 -67°	1.73

**Fc1cccc(CCc2ccccc2)c1**

conformer	shape	ΔE (kJ/mol)
1	C5-C6-C7-C8 -83°; C6-C7-C8-C9 -62°; C7-C8-C9-C10 -82°	0.00
2	C5-C6-C7-C8 -93°; C6-C7-C8-C9 63°; C7-C8-C9-C10 80°	0.04
3	C5-C6-C7-C8 92°; C6-C7-C8-C9 -64°; C7-C8-C9-C10 95°	0.08
4	C5-C6-C7-C8 88°; C6-C7-C8-C9 -180°; C7-C8-C9-C10 89°	2.85